# Calculated electron affinities of radicals (gas phase, 298.15 K, from a machine-learned potential, ±0.019 eV)

radical: anion; electron affinity (eV)
COCB[CH]C=O: COCB[CH-]C=O; 3.035